# Bond dissociation enthalpies (calculated, gas phase, 298.15 K, machine-learned potential, ±2 kJ/mol)

## CC(CO)CCC(C)(C)C

bond: radicals formed, bond dissociation enthalpy (kJ/mol)
O-H: CC(C[O])CCC(C)(C)C + [H], 436.1
C-H: [CH2]C(C)(C)CCC(C)CO + [H], 427.0
C-H: [CH2]C(CO)CCC(C)(C)C + [H], 424.0
C-H: CC(CO)C[CH]C(C)(C)C + [H], 412.9
C-H: CC([CH]CC(C)(C)C)CO + [H], 410.8
C-H: C[C](CO)CCC(C)(C)C + [H], 408.2
C-H: CC([CH]O)CCC(C)(C)C + [H], 398.1
C-O: [CH2]C(C)CCC(C)(C)C + [OH], 394.8
C-C: [CH3] + CC(C)(C)CC[CH]CO, 371.0
C-C: [CH2]C(C)CO + [CH2]C(C)(C)C, 369.0
C-C: C[C](C)CCC(C)CO + [CH3], 365.0
C-C: C[CH]CO + [CH2]CC(C)(C)C, 363.7
C-C: [CH2]CC(C)CO + C[C](C)C, 358.4
C-C: C[CH]CCC(C)(C)C + [CH2]O, 354.6

## CC(CO)CCC(F)(F)F

C-F: CC(CO)CC[C](F)F + [F], 535.2
O-H: CC(C[O])CCC(F)(F)F + [H], 438.5
C-C: [CH2]CC(C)CO + F[C](F)F, 426.0
C-H: CC(CO)C[CH]C(F)(F)F + [H], 424.6
C-H: [CH2]C(CO)CCC(F)(F)F + [H], 424.4
C-H: CC([CH]CC(F)(F)F)CO + [H], 419.1
C-H: C[C](CO)CCC(F)(F)F + [H], 408.6
C-H: CC([CH]O)CCC(F)(F)F + [H], 396.6
C-O: [CH2]C(C)CCC(F)(F)F + [OH], 394.9
C-C: [CH2]C(C)CO + [CH2]C(F)(F)F, 387.7
C-C: [CH3] + OC[CH]CCC(F)(F)F, 373.7
C-C: C[CH]CO + [CH2]CC(F)(F)F, 371.7
C-C: C[CH]CCC(F)(F)F + [CH2]O, 355.3